Computed bonds broken and formed (gas phase, 298.15 K, bond dissociation enthalpies in kcal/mol, from a machine-learned potential, ±0.7 kcal/mol)

O=C(O)C=CC(=O)OCc1ccc(Cl)cc1 + CCl -> CCOC(=O)C=CC(=O)O + Clc1ccc(Cl)cc1: ΔH -1.2 kcal/mol
  broken: C-C in O=C(O)C=CC(=O)OCc1ccc(Cl)cc1 102.3, C-Cl in CCl 83.6
  formed: C-C in CCOC(=O)C=CC(=O)O 90.2, C-Cl in Clc1ccc(Cl)cc1 96.9